Calculated conformers (isolated molecules, atoms numbered as in the SMILES, hydrogens last, machine-learned potential, ±0.1 kcal/mol):

**CCC(=O)NCC(C)=O**

| conformer | shape | ΔE (kcal/mol) |
| --- | --- | --- |
| 1 | C1-C2-C3-O4 30°; C2-C3-N5-C6 -177°; C3-N5-C6-C7 178°; N5-C6-C7-C8 180° | 0.00 |
| 2 | C1-C2-C3-O4 36°; C2-C3-N5-C6 -179°; C3-N5-C6-C7 -177°; N5-C6-C7-C8 -176° | 0.01 |
| 3 | C1-C2-C3-O4 -1°; C2-C3-N5-C6 180°; C3-N5-C6-C7 -179°; N5-C6-C7-C8 -180° | 0.10 |
| 4 | C1-C2-C3-O4 10°; C2-C3-N5-C6 -165°; C3-N5-C6-C7 79°; N5-C6-C7-C8 -168° | 1.25 |
| 5 | C1-C2-C3-O4 -4°; C2-C3-N5-C6 -178°; C3-N5-C6-C7 -94°; N5-C6-C7-C8 32° | 2.33 |

**CCC(=O)NCC=O**

| conformer | shape | ΔE (kcal/mol) |
| --- | --- | --- |
| 1 | C1-C2-C3-O4 30°; C2-C3-N5-C6 -177°; C3-N5-C6-C7 180°; N5-C6-C7-O8 0° | 0.00 |
| 2 | C1-C2-C3-O4 -1°; C2-C3-N5-C6 180°; C3-N5-C6-C7 -180°; N5-C6-C7-O8 0° | 0.08 |
| 3 | C1-C2-C3-O4 -2°; C2-C3-N5-C6 179°; C3-N5-C6-C7 81°; N5-C6-C7-O8 157° | 2.39 |

**CCC(=O)NCCC#N**

| conformer | shape | ΔE (kcal/mol) |
| --- | --- | --- |
| 1 | C1-C2-C3-O4 36°; C2-C3-N5-C6 178°; C3-N5-C6-C7 -74°; N5-C6-C7-C8 -60° | 0.00 |
| 2 | C1-C2-C3-O4 33°; C2-C3-N5-C6 -172°; C3-N5-C6-C7 73°; N5-C6-C7-C8 59° | 0.02 |
| 3 | C1-C2-C3-O4 1°; C2-C3-N5-C6 -174°; C3-N5-C6-C7 73°; N5-C6-C7-C8 60° | 0.06 |
| 4 | C1-C2-C3-O4 120°; C2-C3-N5-C6 -175°; C3-N5-C6-C7 74°; N5-C6-C7-C8 60° | 1.08 |
| 5 | C1-C2-C3-O4 -4°; C2-C3-N5-C6 177°; C3-N5-C6-C7 76°; N5-C6-C7-C8 178° | 1.49 |

**CCC(=O)NCCO**

| conformer | shape | ΔE (kcal/mol) |
| --- | --- | --- |
| 1 | C1-C2-C3-O4 37°; C2-C3-N5-C6 -172°; C3-N5-C6-C7 -69°; N5-C6-C7-O8 84°; C6-C7-O8-H19 -42°; hydrogen bond O8-H···O4 1.85 Å | 0.00 |
| 2 | C1-C2-C3-O4 40°; C2-C3-N5-C6 177°; C3-N5-C6-C7 68°; N5-C6-C7-O8 -84°; C6-C7-O8-H19 41°; hydrogen bond O8-H···O4 1.85 Å | 0.15 |
| 3 | C1-C2-C3-O4 -4°; C2-C3-N5-C6 -172°; C3-N5-C6-C7 85°; N5-C6-C7-O8 63°; C6-C7-O8-H19 -172° | 1.37 |
| 4 | C1-C2-C3-O4 -3°; C2-C3-N5-C6 179°; C3-N5-C6-C7 82°; N5-C6-C7-O8 -179°; C6-C7-O8-H19 75° | 2.58 |

**CCC(=O)NCCc1ccccc1**

| conformer | shape | ΔE (kcal/mol) |
| --- | --- | --- |
| 1 | C1-C2-C3-O4 35°; C2-C3-N5-C6 -170°; C3-N5-C6-C7 74°; N5-C6-C7-C8 58°; C6-C7-C8-C9 -97° | 0.00 |
| 2 | C1-C2-C3-O4 -3°; C2-C3-N5-C6 171°; C3-N5-C6-C7 -74°; N5-C6-C7-C8 -57°; C6-C7-C8-C9 96° | 0.04 |
| 3 | C1-C2-C3-O4 39°; C2-C3-N5-C6 -171°; C3-N5-C6-C7 78°; N5-C6-C7-C8 59°; C6-C7-C8-C9 76° | 0.05 |
| 4 | C1-C2-C3-O4 -1°; C2-C3-N5-C6 -178°; C3-N5-C6-C7 78°; N5-C6-C7-C8 -176°; C6-C7-C8-C9 -96° | 0.98 |

**CCC(=O)NCN(C)C**

| conformer | shape | ΔE (kcal/mol) |
| --- | --- | --- |
| 1 | C1-C2-C3-O4 -39°; C2-C3-N5-C6 176°; C3-N5-C6-N7 -97°; N5-C6-N7-C8 -63° | 0.00 |
| 2 | C1-C2-C3-O4 28°; C2-C3-N5-C6 -172°; C3-N5-C6-N7 105°; N5-C6-N7-C8 169° | 0.38 |
| 3 | C1-C2-C3-O4 -40°; C2-C3-N5-C6 173°; C3-N5-C6-N7 -107°; N5-C6-N7-C8 -168° | 0.42 |
| 4 | C1-C2-C3-O4 -141°; C2-C3-N5-C6 178°; C3-N5-C6-N7 -97°; N5-C6-N7-C8 -62° | 1.09 |